Bond dissociation enthalpy by substituent, calculated (gas phase, 298.15 K, ±2 kJ/mol)

substituent	molecule	product	bond dissociation enthalpy (kJ/mol)
methylsulfonyl	CC1CCN(S(C)(=O)=O)C(=O)C1	CC1[CH]CN(S(C)(=O)=O)C(=O)C1 + [H]	417
methyl	CC1CCN(C)C(=O)C1	CC1[CH]CN(C)C(=O)C1 + [H]	418
aminomethyl	CC1CCN(CN)C(=O)C1	CC1[CH]CN(CN)C(=O)C1 + [H]	418
amino	CC1CCN(N)C(=O)C1	CC1[CH]CN(N)C(=O)C1 + [H]	418
mercapto	CC1CCN(S)C(=O)C1	CC1[CH]CN(S)C(=O)C1 + [H]	419

substituent	molecule	product	bond dissociation enthalpy (kJ/mol)
ethyl	C=CCCC(CC)CO	C=CCCC(CC)C[O] + [H]	436
methyl	C=CCCC(C)CO	C=CCCC(C)C[O] + [H]	437
H	C=CCCCCO	C=CCCCC[O] + [H]	437
vinyl	C=CCCC(C=C)CO	C=CCCC(C=C)C[O] + [H]	441
4-aminophenyl	C=CCCC(CO)c1ccc(N)cc1	C=CCCC(C[O])c1ccc(N)cc1 + [H]	442

substituent	molecule	product	bond dissociation enthalpy (kJ/mol)
methoxy	C#Cc1ccc2cccc(OC)c2c1	C#Cc1ccc2c[c]cc(OC)c2c1 + [H]	471
methyl	C#Cc1ccc2cccc(C)c2c1	C#Cc1ccc2c[c]cc(C)c2c1 + [H]	472
phenyl	C#Cc1ccc2cccc(-c3ccccc3)c2c1	C#Cc1ccc2c[c]cc(-c3ccccc3)c2c1 + [H]	472
chloro	C#Cc1ccc2cccc(Cl)c2c1	C#Cc1ccc2c[c]cc(Cl)c2c1 + [H]	473
fluoro	C#Cc1ccc2cccc(F)c2c1	C#Cc1ccc2c[c]cc(F)c2c1 + [H]	474